# Computed conformers of C#CC/C(O)=C/C(=O)COC (isolated molecules, atoms numbered as in the SMILES, hydrogens last, ±0.4 kJ/mol)

| conformer | shape | ΔE (kJ/mol) |
| --- | --- | --- |
| 1 | C2-C3-C4-O5 -177°; C3-C4-O5-H15 -179°; C4-C6-C7-O8 -1°; C6-C7-C9-O10 -19°; C7-C9-O10-C11 -77°; hydrogen bond O5-H···O8 1.64 Å | 0.00 |
| 2 | C2-C3-C4-O5 -179°; C3-C4-O5-H15 180°; C4-C6-C7-O8 0°; C6-C7-C9-O10 6°; C7-C9-O10-C11 -179°; hydrogen bond O5-H···O8 1.64 Å | 0.33 |
| 3 | C2-C3-C4-O5 -179°; C3-C4-O5-H15 -179°; C4-C6-C7-O8 0°; C6-C7-C9-O10 177°; C7-C9-O10-C11 76°; hydrogen bond O5-H···O8 1.66 Å | 4.54 |
| 4 | C2-C3-C4-O5 -66°; C3-C4-O5-H15 180°; C4-C6-C7-O8 0°; C6-C7-C9-O10 0°; C7-C9-O10-C11 -179°; hydrogen bond O5-H···O8 1.65 Å | 6.23 |